**Calculated reaction energies (isolated molecules, 298.15 K, ±4 kJ/mol)**

reaction: type; ΔH (kJ/mol); Gibbs energy of reaction (kJ/mol)
O=Cc1cccc(NCc2ccccc2)c1 + OO (hydrogen peroxide) -> O=C(O)c1cccc(NCc2ccccc2)c1 + O (water): oxidation of the C(=O)-H group with hydrogen peroxide; -363.8; -357.7
O=Cc1cccc(NCc2ccccc2)c1 + C (methane) -> C=O (formaldehyde) + Cc1cccc(NCc2ccccc2)c1: exchange of groups with methane; 55.0; 46.3
O=[N+]([O-])CNc1cccc(Br)c1 + ClCl (chlorine) -> O=[N+]([O-])CNc1ccc(Cl)c(Br)c1 + Cl (hydrogen chloride): chlorination of the aromatic ring; -111.4; -108.7
O=[N+]([O-])CNc1cccc(Br)c1 + 3 [H][H] (hydrogen) -> NCNc1cccc(Br)c1 + 2 O (water): reduction of the nitro group with hydrogen; -438.2; -424.8
O=[N+]([O-])CNc1cccc(C2CC2)c1 + O[N+](=O)[O-] (nitric acid) -> O=[N+]([O-])CNc1ccc([N+](=O)[O-])c(C2CC2)c1 + O (water): nitration of the aromatic ring with nitric acid; -121.3; -113.4
O=[N+]([O-])CNc1cccc(C2CC2)c1 + [H][H] (hydrogen) -> CC(C)c1cccc(NC[N+](=O)[O-])c1: opening of the three-membered ring with hydrogen; -157.1; -123.4
O=[N+]([O-])CNc1cccc(Cc2ccccc2)c1 + ClCl (chlorine) -> O=[N+]([O-])CNc1cccc(C(Cl)c2ccccc2)c1 + Cl (hydrogen chloride): chlorination of a saturated carbon; -116.6; -112.7
O=[N+]([O-])CNc1cccc(Cc2ccccc2)c1 + O[N+](=O)[O-] (nitric acid) -> O=[N+]([O-])CNc1cc(Cc2ccccc2)ccc1[N+](=O)[O-] + O (water): nitration of the aromatic ring with nitric acid; -132.8; -124.5